## Computed geometry (gas phase, Å, at the energy minimum)

13
C4H5N3O
H -0.695 1.855 -1.539
C 1.516 -1.600 0.256
N -0.839 -0.093 1.097
C -0.204 0.238 -0.066
C 0.989 -0.467 -0.575
O 1.496 -0.117 -1.622
H 1.766 -1.240 1.254
H 0.742 -2.356 0.383
C -0.865 1.300 -0.636
N -1.847 0.703 1.274
H -2.582 2.252 0.177
H 2.389 -2.023 -0.228
N -1.866 1.549 0.224
SMILES: CC(=O)c1c[nH]nn1